## Calculated enthalpies of isomers (isolated molecules, 298.15 K)

### C9H11F3N2O (±0.7 kcal/mol)

isomer                           ΔH relative to the lowest isomer listed (kcal/mol)
CNc1cc(N)c(OC)cc1C(F)(F)F        18.8
CN(C)c1cc(OC(F)(F)F)ccc1N        17.5
CC(C)(C)c1ncncc1OC(F)(F)F        14.8
Nc1ccc([C@@](N)(O)CC(F)(F)F)cc1  0.0

### C10H12N2O (±0.6 kcal/mol)

isomer                    ΔH relative to the lowest isomer listed (kcal/mol)
COc1ccc2c(CN)c[nH]c2c1    18.6
CN(C)c1c[nH]c2cc(O)ccc12  18.5
NCc1c[nH]c2cc(CO)ccc12    11.7
NCc1ccc2c(CO)c[nH]c2c1    11.1
CCc1ccc2nc(CO)[nH]c2c1    0.0

### C11H9N3 (±0.2 kcal/mol)

isomer                   ΔH relative to the lowest isomer listed (kcal/mol)
N#CCC/N=C\c1ccc(C#N)cc1  5.9
N#CCC/N=C/c1ccc(C#N)cc1  0.0

### C8H10F6O (±0.2 kcal/mol)

isomer                                 ΔH relative to the lowest isomer listed (kcal/mol)
FC(F)(F)O[C@@H]1CCC[C@H](C(F)(F)F)C1   0.3
FC(F)(F)O[C@@H]1CCC[C@@H](C(F)(F)F)C1  0.0

### C6H9N3OS (±0.5 kcal/mol)

isomer                ΔH relative to the lowest isomer listed (kcal/mol)
CN(C)c1cnc(/C=N\O)s1  45.9
CN[C@@H](S)Oc1cnccn1  15.1
CC(=O)c1nc(N(C)C)ns1  0.0

### C5H8BFO4 (±0.2 kcal/mol)

isomer               ΔH relative to the lowest isomer listed (kcal/mol)
O=C(/C=C/B(O)O)OCCF  3.2
O=C(/C=C\B(O)O)OCCF  0.0